Isomers, calculated (isolated molecules, 298.15 K)

C8H15NO2 (±0.009 eV):

| isomer | relative enthalpy (eV) |
| --- | --- |
| CC(=O)C/C=C(/O)CN(C)C | 0.081 |
| CC(=O)C/C=C(\O)CN(C)C | 0.000 |

C10H12N4O6 (±0.04 eV):

| isomer | relative enthalpy (eV) |
| --- | --- |
| N[C@]12COCO[C@H]1[C@H]([N+](=O)[O-])[C@@H](C(=O)c1nnco1)C2 | 0.251 |
| C=C[C@H]1[C@H](CN)OCO[C@]1(C(=O)O)C(=O)c1nnon1 | 0.000 |

C11H14O (±0.01 eV):

| isomer | relative enthalpy (eV) |
| --- | --- |
| Cc1ccc(/C=C\CCO)cc1 | 0.079 |
| Cc1ccc(/C=C/CCO)cc1 | 0.000 |

C9H14O (±0.02 eV):

| isomer | relative enthalpy (eV) |
| --- | --- |
| C1CC1[C@H]1CC[C@@H]1[C@@H]1CO1 | 2.534 |
| C#CC[C@H](CO)CC1CC1 | 2.477 |
| C=CC[C@H](O)/C=C/C1CC1 | 1.841 |
| C=CCC/C(O)=C/C1CC1 | 1.635 |
| C=CC/C=C/C(=C)CCO | 1.486 |
| CC(C)(C)CC#CCC=O | 1.419 |
| COC[C@@H]1C=C[C@@H](C)C=C1 | 1.113 |
| CC(=O)C=C=CC(C)(C)C | 0.999 |
| C=CC[C@H]1CC[C@H](C=O)C1 | 0.544 |
| CC(=O)C[C@@H]1[C@H]2CCC[C@H]21 | 0.439 |
| CCC(C)(C)c1ccco1 | 0.110 |
| CCc1ccc(C(C)C)o1 | 0.000 |

C10H15F3O2 (±0.011 eV):

| isomer | relative enthalpy (eV) |
| --- | --- |
| CC(=O)C[C@@H]1CC[C@H](OC(F)(F)F)CC1 | 0.001 |
| CC(=O)C[C@@H]1CC[C@@H](OC(F)(F)F)CC1 | 0.000 |

C12H18F2 (±0.01 eV):

| isomer | relative enthalpy (eV) |
| --- | --- |
| FC(F)/C=C\[C@]12CCCCC[C@@H]1CC2 | 0.233 |
| FC(F)/C=C/[C@]12CCCCC[C@@H]1CC2 | 0.169 |
| FC(F)/C=C\[C@]12CCCCC[C@H]1CC2 | 0.107 |
| FC(F)/C=C/[C@]12CCCCC[C@H]1CC2 | 0.000 |

C17H19NOS (±0.013 eV):

| isomer | relative enthalpy (eV) |
| --- | --- |
| C(/Cc1ccccc1C[C@H]1CCOC1)=N/c1ccsc1 | 0.052 |
| C(/Cc1ccccc1C[C@H]1CCOC1)=N\c1ccsc1 | 0.000 |

C8H10N6O3S (±0.03 eV):

| isomer | relative enthalpy (eV) |
| --- | --- |
| C#C[C@H](NC(C)=O)OC(=O)NN(C)c1nnsn1 | 1.405 |
| COC(=O)N1CCN[C@]1(C=O)/N=C/c1nnns1 | 0.756 |
| CC(C)[C@H](O)c1nc(OC(=O)c2nnn[nH]2)ns1 | 0.000 |